Distorted molecules: computed positions (Å) and forces (meV/Å, ±9); atoms in the order of the SMILES, hydrogens last

# C[S@](=O)[C@@H](COC(F)(F)F)C(=O)O

Energy above the relaxed shape: 426 meV

atom,x (Å),y (Å),z (Å),Fx (meV/Å),Fy (meV/Å),Fz (meV/Å)
C1,1.286,1.281,1.184,-279,-480,-1599
S2,0.820,-0.453,1.497,468,117,194
O3,2.113,-1.211,1.742,-507,365,-265
C4,0.363,-0.928,-0.199,1748,1353,-1488
C5,-0.812,-0.161,-0.783,-280,-2275,1251
O6,-1.836,-0.373,0.262,-375,1225,-1500
C7,-2.956,0.331,-0.008,-602,485,1220
F8,-3.804,0.087,1.018,553,375,-1311
F9,-3.549,-0.020,-1.176,641,642,1182
F10,-2.726,1.708,-0.023,-381,-2072,-333
C11,1.597,-0.695,-1.195,-2554,426,-1416
O12,1.395,-0.230,-2.317,348,-623,1962
O13,2.731,-1.121,-0.775,1626,-340,572
H14,0.374,1.847,0.893,624,-352,229
H15,2.072,1.322,0.382,-762,2,799
H16,1.666,1.628,2.114,319,370,686
H17,0.232,-1.995,-0.133,-419,-361,6
H18,-0.605,0.873,-0.923,67,728,-100
H19,-1.120,-0.653,-1.709,-42,343,142
H20,2.717,-1.311,0.210,-194,72,-230

# CC(C)(C)[C@@H]1CC[C@@H](CCl)CC1

Energy above the relaxed shape: 1924 meV

atom,x (Å),y (Å),z (Å),Fx (meV/Å),Fy (meV/Å),Fz (meV/Å)
C1,0.735,1.641,-2.329,1912,-224,-2657
C2,0.134,0.326,-1.971,-4512,1420,3010
C3,0.595,-0.842,-2.699,580,769,-4209
C4,-1.461,0.509,-2.247,2067,-4522,-3113
C5,0.358,0.084,-0.433,-949,-1188,38
C6,-0.251,-1.243,0.138,2415,-1134,-3546
C7,0.108,-1.505,1.531,-224,-1788,633
C8,-0.246,-0.322,2.370,-2502,-2625,3165
C9,0.099,-0.659,3.851,-931,2760,-57
Cl10,-0.743,-1.985,4.612,-405,-789,-70
C11,0.282,0.985,1.975,1648,-2014,-3073
C12,-0.112,1.172,0.481,949,2882,257
H13,0.296,2.535,-1.923,-158,10,424
H14,0.691,1.741,-3.448,-273,68,779
H15,1.829,1.611,-2.185,-283,289,467
H16,-0.021,-1.737,-2.606,261,204,63
H17,1.639,-0.988,-2.488,487,-629,125
H18,0.573,-0.464,-3.839,29,-1327,2054
H19,-1.631,0.620,-3.390,344,-80,1815
H20,-1.920,1.260,-1.771,-1319,3003,1805
H21,-1.996,-0.447,-1.956,572,974,-345
H22,1.416,-0.032,-0.377,1150,53,391
H23,-1.275,-1.214,0.023,-2422,113,-288
H24,0.121,-2.116,-0.532,-637,1261,1095
H25,-0.364,-2.528,1.897,789,2258,-485
H26,1.170,-1.649,1.535,900,-196,395
H27,-1.365,-0.283,2.393,536,177,-241
H28,-0.267,0.245,4.434,1037,-996,-422
H29,1.150,-0.840,3.942,573,88,297
H30,-0.035,1.726,2.603,-1000,2060,1401
H31,1.379,0.910,2.062,-117,350,-224
H32,0.288,2.177,0.172,-48,-881,143
H33,-1.176,1.332,0.348,-469,-349,376

# COC(=O)NC(=S)NC(F)(F)F

Energy above the relaxed shape: 198 meV

atom,x (Å),y (Å),z (Å),Fx (meV/Å),Fy (meV/Å),Fz (meV/Å)
C1,0.687,-3.328,-0.413,-2419,906,-2103
O2,0.931,-2.173,0.390,689,-785,742
C3,0.348,-1.047,0.017,792,-162,717
O4,-0.367,-0.956,-0.937,-842,495,-825
N5,0.736,-0.038,0.885,-820,-231,-729
C6,0.280,1.271,0.901,-50,79,-903
S7,0.872,2.279,2.028,-14,461,434
N8,-0.578,1.584,-0.126,647,-342,951
C9,-1.113,2.866,-0.353,-208,-644,-113
F10,-1.908,2.755,-1.405,-200,-13,-767
F11,-1.872,3.293,0.632,-5,380,706
F12,-0.189,3.763,-0.617,243,445,37
H13,0.973,-3.114,-1.469,35,-172,810
H14,1.215,-4.169,-0.045,502,-360,659
H15,-0.439,-3.530,-0.475,1573,163,370
H16,1.343,-0.276,1.643,187,-98,208
H17,-0.821,0.846,-0.770,-108,-122,-194

# O=C[C@H]1N[C@@H]1O

Energy above the relaxed shape: 1593 meV

atom,x (Å),y (Å),z (Å),Fx (meV/Å),Fy (meV/Å),Fz (meV/Å)
O1,-1.931,1.331,-0.430,3213,-1209,143
C2,-1.240,0.387,-0.883,-5648,114,-1357
C3,0.076,-0.142,-0.638,427,1202,2110
N4,0.926,0.799,0.153,5540,-9152,-1621
C5,0.362,-0.380,0.818,-1259,2970,2179
O6,1.256,-1.206,1.430,-4890,-1495,1278
H7,-1.923,-0.219,-1.566,1378,-14,197
H8,0.482,-0.807,-1.330,767,-594,-1203
H9,0.424,1.506,0.256,-5471,8119,1529
H10,-0.499,-0.102,1.540,1352,-879,-1337
H11,2.079,-1.078,1.128,4588,938,-1918

# CSCN(C)/C=C/c1ccccc1

Energy above the relaxed shape: 1407 meV

atom,x (Å),y (Å),z (Å),Fx (meV/Å),Fy (meV/Å),Fz (meV/Å)
C1,2.179,-2.255,0.832,8,0,5
S2,1.206,-3.044,2.128,-10,-3,9
C3,-0.463,-2.870,1.414,12,-16,-29
N4,-1.027,-1.549,1.395,22,31,5
C5,-1.265,-0.940,2.684,-12,0,3
C6,-0.681,-0.725,0.345,-17,-18,33
C7,-0.628,0.621,0.364,-25,-103,-66
C8,-0.335,1.439,-0.814,-272,-697,655
C9,0.110,2.755,-0.637,-1442,-3850,2864
C10,0.356,3.359,-1.756,3773,11061,1846
C11,0.301,3.072,-3.018,-860,-2897,-3978
C12,-0.154,1.771,-3.212,-187,-592,-841
C13,-0.478,0.969,-2.126,5,-46,-32
H14,1.956,-1.195,0.757,-5,13,-3
H15,2.003,-2.741,-0.126,-1,-8,-13
H16,3.224,-2.383,1.103,3,0,3
H17,-1.089,-3.522,2.021,-9,-12,14
H18,-0.441,-3.257,0.395,-2,2,4
H19,-0.362,-0.481,3.098,5,0,-4
H20,-1.610,-1.705,3.376,0,-4,2
H21,-2.037,-0.180,2.587,1,4,-6
H22,-0.459,-1.264,-0.568,-1,3,0
H23,-0.774,1.154,1.294,3,8,10
H24,0.217,3.141,0.368,105,277,-282
H25,0.770,4.573,-1.557,-1099,-3220,-527
H26,0.544,3.697,-3.865,52,187,356
H27,-0.273,1.385,-4.214,-50,-132,-24
H28,-0.865,-0.025,-2.302,1,10,-2

# FC(F)(F)c1ccc([C@@H]2CC[C@@H](S)CC2)cc1

Energy above the relaxed shape: 11000 meV

atom,x (Å),y (Å),z (Å),Fx (meV/Å),Fy (meV/Å),Fz (meV/Å)
F1,-0.778,2.990,-4.846,314,-2781,-566
C2,-0.888,1.582,-4.851,-5045,1986,10781
F3,-2.236,1.318,-4.957,561,772,-1134
F4,-0.234,0.958,-5.595,4893,-2997,-8978
C5,-0.519,0.822,-3.452,-4786,11543,1641
C6,-0.119,-0.349,-3.281,1019,-5114,-499
C7,0.097,-0.850,-1.890,864,-4203,-6212
C8,-0.064,-0.138,-0.836,-793,3535,-1549
C9,0.328,-0.754,0.385,-6449,13359,2950
C10,-1.129,-0.669,1.452,-493,1860,-3365
C11,-0.713,-1.297,2.720,-3351,3504,4301
C12,0.438,-0.554,3.510,572,-3117,-4074
S13,0.812,-1.196,5.111,428,-1412,-311
C14,1.611,-0.472,2.441,126,5017,3798
C15,1.295,0.184,1.006,-4084,659,7130
C16,-0.463,1.352,-1.154,1450,-3152,13245
C17,-0.964,1.805,-2.171,1949,-7073,-9065
H18,-0.174,-0.851,-4.302,1040,-658,1913
H19,0.482,-1.920,-1.904,-660,1400,540
H20,0.607,-1.609,0.444,3175,-10440,-176
H21,-1.561,0.528,1.615,1720,-3266,-473
H22,-2.062,-1.153,0.836,2437,700,1657
H23,-1.678,-1.303,3.428,2000,-329,-1226
H24,-0.293,-2.204,2.733,747,-4015,-924
H25,0.140,0.372,3.711,-1169,4152,638
H26,1.106,-2.443,4.621,-77,565,597
H27,2.399,0.214,3.097,-1510,-1303,-2020
H28,2.161,-1.319,2.301,971,-2853,-264
H29,1.087,1.280,1.302,-916,-1660,-1091
H30,2.234,0.260,0.849,6288,-13,-3399
H31,-0.676,2.023,-0.135,969,-1716,-2340
H32,-1.175,2.689,-2.405,-2189,7046,-1526